Calculated conformers (gas phase, atoms numbered as in the SMILES, hydrogens last, ±0.4 kJ/mol)

**OCCc1ccc(-c2ccc(F)cc2)[nH]1**

conformer: shape, relative energy (kJ/mol)
- 1: H16-O1-C2-C3 -177°; O1-C2-C3-C4 67°; C2-C3-C4-C5 126°; C6-C7-C8-C9 -24°; hydrogen bond N15-H···O1 2.20 Å, 0.0
- 2: H16-O1-C2-C3 -73°; O1-C2-C3-C4 -66°; C2-C3-C4-C5 -140°; C6-C7-C8-C9 -23°; hydrogen bond N15-H···O1 2.15 Å, 1.9
- 3: H16-O1-C2-C3 -50°; O1-C2-C3-C4 61°; C2-C3-C4-C5 -89°; C6-C7-C8-C9 30°, 5.4
- 4: H16-O1-C2-C3 -57°; O1-C2-C3-C4 61°; C2-C3-C4-C5 32°; C6-C7-C8-C9 -26°, 7.5
- 5: H16-O1-C2-C3 -60°; O1-C2-C3-C4 60°; C2-C3-C4-C5 49°; C6-C7-C8-C9 -153°, 7.6

**N#Cc1ccc(C(N)=O)c(Sc2ccnnc2)c1**

- 1: C5-C6-C7-N8 138°; C6-C7-N8-H21 175°; C6-C10-S11-C12 -57°; C10-S11-C12-C13 -17°, 0.0
- 2: C5-C6-C7-N8 -55°; C6-C7-N8-H21 -174°; C6-C10-S11-C12 -45°; C10-S11-C12-C13 130°, 3.1
- 3: C5-C6-C7-N8 -144°; C6-C7-N8-H21 -178°; C6-C10-S11-C12 62°; C10-S11-C12-C13 -162°, 4.9
- 4: C5-C6-C7-N8 71°; C6-C7-N8-H21 175°; C6-C10-S11-C12 -91°; C10-S11-C12-C13 10°, 5.9